Interaction energies (computed, isolated molecules, molecules kept rigid in the shapes that they have in contact, zero with the same shapes far apart, machine-learned potential, ±0.1 kcal/mol)

hydrogen sulfide, S and chlorobenzene, Clc1ccccc1, S···C:

distance (Å)	energy (kcal/mol)
3.48	-1.3
3.68	-2.3
3.88	-2.6
4.08	-2.5
4.28	-2.2
4.58	-1.7
4.88	-1.3
5.38	-0.8
5.88	-0.5
6.88	-0.2
7.88	-0.1
9.88	0.0

C=CC(=C)S and hydrogen fluoride, F, S···H:

distance (Å)	energy (kcal/mol)
1.86	-2.2
2.06	-5.3
2.26	-5.9
2.46	-5.6
2.66	-4.8
2.96	-3.6
3.26	-2.7
3.76	-1.6
4.26	-1.0
5.26	-0.4
6.26	-0.2
8.26	-0.1

O=[N+]([O-])/C=C/F and dimethylamine, CNC, H···N:

distance (Å)	energy (kcal/mol)
1.76	-2.9
1.96	-5.9
2.16	-6.5
2.36	-6.2
2.56	-5.4
2.86	-4.1
3.16	-3.1
3.66	-1.8
4.16	-1.1
5.16	-0.5
6.16	-0.2
8.16	-0.1

C=C/C=C/OC and phenol, Oc1ccccc1, O···H:

distance (Å)	energy (kcal/mol)
1.46	-1.7
1.66	-5.8
1.86	-6.7
2.06	-6.2
2.26	-5.4
2.56	-4.0
2.86	-2.9
3.36	-1.7
3.86	-1.1
4.86	-0.5
5.86	-0.2
7.86	-0.1

C=C/C(C)=N/O and benzonitrile, N#Cc1ccccc1, H···N:

distance (Å)	energy (kcal/mol)
1.59	-3.2
1.79	-6.8
1.99	-7.6
2.19	-7.1
2.39	-6.2
2.69	-4.8
2.99	-3.6
3.49	-2.2
3.99	-1.4
4.99	-0.6
5.99	-0.3
7.99	-0.1

C=CCO[SiH3] and hydrogen bromide, Br, O···Br:

distance (Å)	energy (kcal/mol)
2.93	-2.2
3.13	-4.7
3.33	-5.3
3.53	-5.0
3.73	-4.3
4.03	-3.3
4.33	-2.4
4.83	-1.5
5.33	-0.9
6.33	-0.4
7.33	-0.2
9.33	-0.1